## Calculated enthalpies of isomers (gas phase, 298.15 K, ±0.9 kJ/mol)

### C8H13NO

isomer	enthalpy above the lowest of these (kJ/mol)
CO/C=C/C=C/C=C\CN	11
CO/C=C/C=C\C=C\CN	5
CO/C=C/C=C/C=C/CN	0
CO/C=C/C=C\C=C/CN	11

### C9H9NO3S

isomer	enthalpy above the lowest of these (kJ/mol)
CO[C@H]1C(=O)NC(=O)[C@@H]1c1cccs1	0
CO[C@H]1C(=O)NC(=O)[C@H]1c1cccs1	5